## Tautomeric equilibria (computed, isolated molecules, 298.15 K, ±3 kJ/mol)

tautomer A	tautomer B	ΔH (A to B) (kJ/mol)	ΔG (A to B) (kJ/mol)
O=C(NC1CCCCC1)c1ccc2ccccc2c1	OC(=NC1CCCCC1)c1ccc2ccccc2c1	56.5	58.0
O=C(NC1CCCCC1)c1cccnc1	OC(=NC1CCCCC1)c1cccnc1	58.4	59.1
O=C(NC1CCCCC1)c1ncccn1	OC(=NC1CCCCC1)c1ncccn1	52.0	53.5
O=C(NC1CCCCC1C=NO)c1ccnnn1	ON=CC1CCCCC1N=C(O)c1ccnnn1	69.3	72.0
O=C(NC1CCCCC1C=NO)c1ccnnn1	O=NCC1CCCCC1NC(=O)c1ccnnn1	68.3	65.8
O=C(NC1CCCCC1C=NO)c1ccnnn1	O=NCC1CCCCC1N=C(O)c1ccnnn1	128.4	128.1